## Calculated geometry of C=C(N)/C=C/Br, C4H6BrN (gas phase, Å, at the energy minimum)

12
C=C(N)/C=C/Br
C -1.2284 1.0870 -0.9030
C -0.5134 0.1378 -0.2764
N -1.0230 -1.1275 0.0377
C 0.8422 0.4273 0.1875
C 1.5333 -0.3811 0.9925
Br 3.2802 0.0240 1.5551
H -0.8194 2.0756 -1.0363
H -2.2310 0.8967 -1.2579
H -0.3705 -1.8762 -0.1381
H -1.9034 -1.3173 -0.4138
H 1.2808 1.3552 -0.1526
H 1.1526 -1.3014 1.4052

Rotational constants (GHz): 8.876, 0.810, 0.744